Enthalpies of homolysis of CC(C)(C)C1CC(O)CCC1C(=O)O, calculated (isolated molecules, 298.15 K, from a machine-learned potential, ±2 kJ/mol)

bond,radicals formed,enthalpy of homolysis (kJ/mol)
C-C,[CH3] + C[C](C)C1CC(O)CCC1C(=O)O,346.4
C-C,C[C](C)C + O=C(O)C1[CH]CC(O)CC1,341.2
C-O,CC(C)(C)C1C[CH]CCC1C(=O)O + [OH],402.2
C-C,CC(C)(C)C1[CH]CCC(O)C1 + O=[C]O,372.8
C-O,CC(C)(C)C1CC(O)CCC1[C]=O + [OH],453.8
C-H,[CH2]C(C)(C)C1CC(O)CCC1C(=O)O + [H],420.1
C-H,CC(C)(C)[C]1CC(O)CCC1C(=O)O + [H],399.0
C-H,CC(C)(C)C1[CH]C(O)CCC1C(=O)O + [H],413.2
C-H,CC(C)(C)C1C[C](O)CCC1C(=O)O + [H],395.3
O-H,CC(C)(C)C1CC([O])CCC1C(=O)O + [H],442.3
C-H,CC(C)(C)C1CC(O)[CH]CC1C(=O)O + [H],418.0
C-H,CC(C)(C)C1CC(O)C[CH]C1C(=O)O + [H],412.7
C-H,CC(C)(C)C1CC(O)CC[C]1C(=O)O + [H],387.2
O-H,CC(C)(C)C1CC(O)CCC1C([O])=O + [H],453.5